Vibrations, computed (isolated molecules, harmonic)

C[P@](CF)O[C@H]1[C@H](F)CO[C@@H]1C(N)=O, C7H12F2NO3P:

Harmonic vibrations (cm^-1): 27, 47, 58, 65, 107, 117, 163, 176, 193, 204, 228, 254, 288, 313, 338, 350, 413, 448, 472, 479, 557, 624, 673, 703, 728, 740, 795, 815, 832, 901, 902, 932, 956, 983, 995, 1013, 1038, 1089, 1104, 1108, 1116, 1141, 1242, 1268, 1274, 1286, 1318, 1321, 1346, 1358, 1365, 1389, 1419, 1420, 1461, 1472, 1484, 1504, 1606, 1761, 3036, 3041, 3044, 3072, 3076, 3104, 3131, 3133, 3139, 3149, 3602, 3745
Zero-point energy: 125.9 kcal/mol
Entropy at 298.15 K (vibrations below 60 cm^-1 counted as 60): 518.0 J/(mol K)
Rotational constants (GHz): 0.886, 0.450, 0.364

C[P@](CF)O[C@H]1[C@@H](F)CO[C@H]1C(N)=O, C7H12F2NO3P:

Harmonic vibrations (cm^-1): 29, 40, 65, 80, 84, 126, 140, 174, 195, 211, 221, 268, 285, 301, 337, 361, 393, 458, 485, 533, 557, 614, 634, 680, 698, 723, 761, 828, 837, 889, 917, 934, 940, 973, 1002, 1028, 1041, 1097, 1113, 1135, 1155, 1180, 1221, 1264, 1270, 1310, 1319, 1340, 1350, 1354, 1358, 1391, 1420, 1428, 1461, 1467, 1477, 1527, 1610, 1764, 3040, 3042, 3054, 3057, 3078, 3098, 3121, 3131, 3133, 3147, 3600, 3740
Zero-point energy: 125.9 kcal/mol
Entropy at 298.15 K (vibrations below 60 cm^-1 counted as 60): 517.4 J/(mol K)
Rotational constants (GHz): 0.744, 0.582, 0.390

C[P@](CF)O[C@H]1[C@@H](F)CO[C@@H]1C(N)=O, C7H12F2NO3P:

Harmonic vibrations (cm^-1): 20, 36, 57, 72, 111, 119, 140, 160, 193, 206, 232, 242, 304, 315, 350, 352, 386, 445, 482, 521, 539, 646, 671, 704, 710, 731, 785, 810, 836, 894, 904, 919, 927, 959, 967, 1014, 1032, 1096, 1112, 1124, 1144, 1177, 1247, 1263, 1266, 1299, 1322, 1328, 1341, 1343, 1385, 1400, 1405, 1415, 1459, 1467, 1482, 1507, 1602, 1765, 3020, 3040, 3047, 3072, 3084, 3111, 3126, 3128, 3136, 3148, 3599, 3742
Zero-point energy: 125.8 kcal/mol
Entropy at 298.15 K (vibrations below 60 cm^-1 counted as 60): 518.0 J/(mol K)
Rotational constants (GHz): 0.826, 0.496, 0.371

NC(=O)[C@H]1CN[C@]2(Br)OC[C@H](S(N)(=O)=O)c3csnc3[C@H]12, C10H13BrN4O4S2:

Harmonic vibrations (cm^-1): 32, 39, 47, 64, 80, 98, 122, 148, 165, 172, 191, 207, 222, 234, 256, 286, 291, 309, 340, 340, 359, 388, 417, 421, 443, 484, 504, 521, 549, 580, 588, 613, 623, 630, 646, 650, 675, 741, 752, 773, 838, 840, 855, 863, 880, 912, 914, 933, 987, 1004, 1040, 1062, 1083, 1088, 1102, 1122, 1138, 1149, 1186, 1194, 1209, 1224, 1239, 1261, 1273, 1281, 1300, 1308, 1339, 1358, 1366, 1412, 1414, 1420, 1435, 1457, 1472, 1501, 1529, 1579, 1593, 1632, 1766, 3050, 3052, 3071, 3084, 3084, 3134, 3146, 3254, 3540, 3560, 3592, 3656, 3716
Zero-point energy: 158.0 kcal/mol
Entropy at 298.15 K (vibrations below 60 cm^-1 counted as 60): 605.9 J/(mol K)
Rotational constants (GHz): 0.291, 0.198, 0.139

NC(=O)[C@H]1CN[C@]2(Br)OC[C@@H](S(N)(=O)=O)c3csnc3[C@H]12, C10H13BrN4O4S2:

Harmonic vibrations (cm^-1): 28, 38, 51, 60, 74, 84, 112, 144, 163, 189, 195, 214, 223, 242, 246, 267, 280, 306, 321, 332, 355, 388, 421, 459, 479, 495, 496, 516, 527, 549, 561, 583, 612, 614, 643, 654, 698, 740, 747, 769, 803, 827, 836, 874, 880, 895, 919, 940, 991, 1006, 1044, 1055, 1070, 1075, 1089, 1106, 1138, 1173, 1175, 1192, 1205, 1252, 1256, 1265, 1277, 1304, 1310, 1334, 1335, 1347, 1387, 1399, 1407, 1410, 1420, 1455, 1482, 1514, 1527, 1563, 1588, 1633, 1763, 3020, 3072, 3083, 3083, 3109, 3118, 3159, 3241, 3545, 3579, 3609, 3662, 3744
Zero-point energy: 157.9 kcal/mol
Entropy at 298.15 K (vibrations below 60 cm^-1 counted as 60): 609.3 J/(mol K)
Rotational constants (GHz): 0.311, 0.191, 0.152

CS/C=C(\c1ccccc1)C1CC1, C12H14S:

Harmonic vibrations (cm^-1): 27, 50, 56, 89, 125, 148, 168, 207, 232, 269, 322, 370, 411, 451, 489, 561, 621, 630, 708, 732, 740, 775, 794, 821, 844, 849, 857, 897, 933, 966, 976, 988, 994, 1004, 1017, 1034, 1054, 1055, 1081, 1104, 1138, 1139, 1173, 1202, 1207, 1212, 1243, 1311, 1344, 1358, 1361, 1412, 1472, 1476, 1478, 1491, 1513, 1533, 1617, 1641, 1650, 3048, 3135, 3140, 3143, 3149, 3150, 3159, 3178, 3185, 3194, 3200, 3208, 3230, 3242
Zero-point energy: 141.2 kcal/mol
Entropy at 298.15 K (vibrations below 60 cm^-1 counted as 60): 477.7 J/(mol K)
Rotational constants (GHz): 0.823, 0.563, 0.362